**Calculated geometry (isolated molecules, Å, at the energy minimum)**

CP(C)[C@@H](NO)[P@@](C)[C@@](C)(CBr)c1ncnnc1COCCC#N, C14H24BrN5O2P2:

48
CP(C)[C@@H](NO)[P@@](C)[C@@](C)(CBr)c1ncnnc1COCCC#N
C 0.186 1.340 -0.039
C 2.787 -0.011 2.300
H 3.571 0.616 2.726
H 0.524 1.718 0.922
O -0.874 -1.694 4.688
C -0.775 -0.576 -2.326
H 1.028 1.046 -0.653
N -2.804 -0.269 -1.166
H 1.098 0.529 -4.831
P 1.228 0.347 3.205
H 1.461 3.152 -3.298
H -1.450 -0.245 3.522
N 1.067 3.727 -6.371
H -0.179 1.427 -3.994
Br -0.565 2.894 -0.963
C -1.481 -0.199 -1.153
H 2.167 -1.213 4.854
C 1.751 -0.205 4.874
H -1.479 -2.438 4.729
H 3.081 -1.057 2.398
H 0.906 -0.186 5.557
C 0.185 -1.107 2.669
C 1.683 2.501 -4.143
H -4.459 -0.701 -2.327
H -0.918 -3.419 1.296
N -1.434 -0.958 -3.420
C -0.857 0.243 0.163
P 0.074 -1.290 0.814
H 0.717 -2.028 2.934
H -1.370 -2.872 -0.319
N -2.764 -0.988 -3.431
H -2.536 1.517 0.643
H 2.696 0.230 1.243
H 2.750 2.284 -4.134
H 1.217 -0.998 -1.617
H 0.912 -1.309 -3.341
C 1.347 3.195 -5.384
C -1.935 0.747 1.123
C -1.249 -2.557 0.716
H -1.447 1.190 1.992
H -2.606 -0.046 1.439
H 2.510 0.490 5.233
C 0.725 -0.624 -2.511
O 1.307 0.639 -2.777
C 0.892 1.212 -4.002
C -3.379 -0.654 -2.308
N -1.109 -1.187 3.356
H -2.201 -2.214 1.114

Rotational constants (GHz): 0.274, 0.111, 0.097

CP(C)[C@@H](NO)[P@](C)[C@@](C)(CBr)c1ncnnc1COCCC#N, C14H24BrN5O2P2:

48
CP(C)[C@@H](NO)[P@](C)[C@@](C)(CBr)c1ncnnc1COCCC#N
H -1.420 -1.886 4.598
C -1.021 -1.411 3.702
H 3.770 1.182 0.330
H -1.540 -1.455 -0.478
C 1.601 0.097 1.546
P -0.182 -1.299 -3.273
H -1.200 0.909 -3.700
H 2.483 -0.541 1.533
H 2.931 2.442 -0.620
H -2.040 -2.719 -2.623
C -1.946 -1.811 -3.216
H -0.208 1.222 2.846
H 2.080 -2.053 0.006
C -0.042 -0.618 -1.526
O -1.670 0.096 1.884
H -0.203 -0.760 4.011
H 0.543 0.887 -4.051
O -0.228 -2.862 -0.817
C -2.128 -0.608 3.012
N -1.608 3.628 -0.533
H -2.572 0.075 3.742
C -0.479 -2.450 2.828
H 0.011 -3.244 0.038
N -0.059 -3.264 2.123
H 0.722 -0.541 1.551
H -2.281 -2.025 -4.230
H -0.382 4.151 -2.087
H 1.660 0.692 2.457
N 0.543 2.713 -0.933
N -1.716 2.892 0.563
H -0.591 0.143 -5.181
C 0.431 1.928 0.139
C -0.739 2.054 0.925
C 2.556 -1.536 -0.823
N -0.525 -1.501 -0.466
C 1.610 0.990 0.315
H -0.690 0.265 -1.488
H -2.903 -1.287 2.660
C 2.891 1.818 0.265
H -2.583 -1.028 -2.798
C -0.474 3.519 -1.215
H 2.553 -2.194 -1.692
P 1.700 0.000 -1.335
C -0.384 0.320 -4.125
Br 3.030 3.059 1.778
C -1.081 1.346 2.207
H 3.592 -1.306 -0.573
H -1.812 1.973 2.723

Rotational constants (GHz): 0.201, 0.144, 0.123

C[C@@H](Cc1ccc(C#N)cc1)C(=O)O, C11H11NO2:

25
C[C@@H](Cc1ccc(C#N)cc1)C(=O)O
O -1.563 -0.952 -2.008
H 1.686 2.486 2.283
O -3.055 -0.471 -0.411
H -1.339 -1.040 1.195
H 1.047 0.101 2.185
C 1.478 2.014 1.334
C 0.856 0.059 0.046
C -1.441 -3.037 0.400
C 1.119 0.677 1.271
H -2.507 -3.155 0.586
C 1.318 2.153 -1.075
H 0.660 -1.815 -0.969
C 0.429 -1.382 0.005
H 1.397 2.734 -1.982
H -3.527 -0.155 -1.192
H 0.746 0.346 -2.074
C 1.952 4.139 0.213
H -1.186 -3.571 -0.515
H -0.896 -3.490 1.227
C 1.578 2.756 0.156
N 2.255 5.256 0.261
C 0.959 0.813 -1.123
H 0.978 -1.948 0.760
C -1.066 -1.559 0.275
C -1.880 -0.962 -0.847

Rotational constants (GHz): 1.570, 0.343, 0.320

N[C@@H](OC(F)(F)F)[C@@]1([N+](=O)[O-])CS1, C4H5F3N2O3S:

18
N[C@@H](OC(F)(F)F)[C@@]1([N+](=O)[O-])CS1
N 0.034 -2.111 0.461
H -1.653 -0.150 1.396
H -1.919 1.326 0.706
H -0.224 1.062 -0.823
C 0.129 -0.974 -0.515
C -0.278 0.380 0.024
H -0.765 -0.573 -2.472
F 1.676 2.396 -0.234
C 1.099 2.063 0.927
F 0.044 2.886 1.067
C -0.240 -1.328 -1.905
O 0.222 -3.234 0.040
S 1.523 -1.037 -1.623
H -0.512 -2.357 -2.086
O -0.237 -1.820 1.616
N -1.597 0.384 0.541
O 0.749 0.774 0.979
F 1.951 2.312 1.901

Rotational constants (GHz): 1.184, 0.492, 0.436